Calculated positions (Å), a relaxed molecule. Atoms in the order of the SMILES, hydrogens last

## CCC/C(O)=C\c1ccc(OC)cc1

30
CCC/C(O)=C\c1ccc(OC)cc1
C 0.300 -3.130 2.391
C 0.517 -2.983 0.892
C -0.682 -2.320 0.213
C -0.507 -2.158 -1.259
O -0.567 -3.375 -1.887
C -0.339 -1.015 -1.940
C -0.237 0.338 -1.376
C -0.886 1.403 -2.019
C -0.819 2.694 -1.530
C -0.088 2.966 -0.372
O -0.082 4.264 0.035
C 0.663 4.562 1.200
C 0.581 1.932 0.274
C 0.507 0.637 -0.237
H -0.588 -3.727 2.597
H 0.160 -2.156 2.861
H 1.149 -3.616 2.870
H 0.688 -3.958 0.438
H 1.413 -2.388 0.702
H -1.565 -2.945 0.372
H -0.880 -1.349 0.663
H -0.426 -3.246 -2.827
H -0.308 -1.080 -3.025
H -1.461 1.206 -2.915
H -1.326 3.509 -2.027
H 0.551 5.628 1.363
H 1.719 4.324 1.065
H 0.277 4.018 2.063
H 1.172 2.116 1.158
H 1.065 -0.147 0.256

Angles: C1–C2–C3 112°, C2–C3–C4 113°, C3–C4–O5 111°, C3–C4–C6 127°, O5–C4–C6 122°, C4–C6–C7 127°, C6–C7–C8 119°, C6–C7–C14 123°, C8–C7–C14 117°, C7–C8–C9 122°, C8–C9–C10 120°, C9–C10–O11 116°, C9–C10–C13 119°, O11–C10–C13 125°, C10–O11–C12 117°, C10–C13–C14 120°, C7–C14–C13 122°

C4=C6 E: O5 and C7 on opposite sides